Reaction enthalpies from bond strengths (computed, isolated molecules, 298.15 K, bond dissociation enthalpies in kJ/mol, from a machine-learned potential, ±3 kJ/mol)

C=CCC(=O)OC(C=C)c1ccc([N+](=O)[O-])cc1 + C → C=CC(OC)c1ccc([N+](=O)[O-])cc1 + C=CCC=O
Broken: O-C in C=CCC(=O)OC(C=C)c1ccc([N+](=O)[O-])cc1 422.1, C-H in C 438.0
Formed: O-C in C=CC(OC)c1ccc([N+](=O)[O-])cc1 358.7, C-H in C=CCC=O 371.7
ΔH = 860.1 - 730.4 = 129.7 kJ/mol